Computed effects of one substituent (isolated molecules, 298.15 K, ±0.5 kcal/mol)

Bond dissociation enthalpy:

substituent,molecule,product,bond dissociation enthalpy (kcal/mol)
isopropyl,CSC(CC(C)C)OC(C)=O,CSC([CH]C(C)C)OC(C)=O + [H],100.4
phenoxy,CSC(COc1ccccc1)OC(C)=O,CSC([CH]Oc1ccccc1)OC(C)=O + [H],96.4
4-fluorophenyl,CSC(Cc1ccc(F)cc1)OC(C)=O,CSC([CH]c1ccc(F)cc1)OC(C)=O + [H],89.8
silyl,CSC(C[SiH3])OC(C)=O,CSC([CH][SiH3])OC(C)=O + [H],98.5
4-aminophenyl,CSC(Cc1ccc(N)cc1)OC(C)=O,CSC([CH]c1ccc(N)cc1)OC(C)=O + [H],89.1

Deprotonation enthalpy:

substituent,molecule,product,deprotonation enthalpy (kcal/mol)
carboxy,C#CN1CCOC(C(=O)O)C1,C#CN1CCO[C-](C(=O)O)C1,362.0
methoxycarbonyl,C#CN1CCOC(C(=O)OC)C1,C#CN1CCO[C-](C(=O)OC)C1,364.8
methylsulfonyl,C#CN1CCOC(S(C)(=O)=O)C1,C#CN1CCO[C-](S(C)(=O)=O)C1,364.7
cyano,C#CN1CCOC(C#N)C1,C#CN1CCO[C-](C#N)C1,364.1
formyl,C#CN1CCOC(C=O)C1,C#CN1CCO[C-](C=O)C1,357.6

substituent,molecule,product,deprotonation enthalpy (kcal/mol)
carboxy,N#CCNS(=O)(=O)c1cccc(C(=O)O)c1,N#CC[N-]S(=O)(=O)c1cccc(C(=O)O)c1,324.1
trifluoromethyl,N#CCNS(=O)(=O)c1cccc(C(F)(F)F)c1,N#CC[N-]S(=O)(=O)c1cccc(C(F)(F)F)c1,325.3
bromo,N#CCNS(=O)(=O)c1cccc(Br)c1,N#CC[N-]S(=O)(=O)c1cccc(Br)c1,326.9
tert-butyl,CC(C)(C)c1cccc(S(=O)(=O)NCC#N)c1,CC(C)(C)c1cccc(S(=O)(=O)[N-]CC#N)c1,331.5
mercapto,N#CCNS(=O)(=O)c1cccc(S)c1,N#CC[N-]S(=O)(=O)c1cccc(S)c1,327.9